Vibrations (calculated, isolated molecules, harmonic):

**O=C(C[C@@H]1CO1)/N=C\S, C5H7NO2S**

Frequencies (harmonic, cm-1): 40, 83, 113, 138, 197, 271, 354, 392, 431, 455, 534, 642, 691, 757, 777, 855, 878, 928, 939, 987, 1038, 1076, 1108, 1159, 1176, 1189, 1241, 1305, 1370, 1401, 1445, 1475, 1527, 1688, 1758, 2618, 3057, 3111, 3131, 3137, 3140, 3243
Zero-point energy: 3.214 eV
Entropy at 298.15 K (vibrations below 60 cm^-1 counted as 60): 397.8 J/(mol K)
Rotational constants (GHz): 2.100, 1.089, 0.873

**CO[C@@](O)(CSC)c1ccc(C)cc1, C11H16O2S**

Frequencies (harmonic, cm-1): 28, 41, 52, 64, 98, 98, 141, 160, 177, 206, 226, 241, 300, 327, 346, 371, 394, 415, 489, 513, 548, 580, 631, 648, 709, 733, 736, 778, 816, 841, 849, 860, 960, 973, 984, 993, 998, 1009, 1042, 1061, 1065, 1101, 1130, 1173, 1188, 1199, 1219, 1235, 1247, 1252, 1282, 1324, 1336, 1357, 1415, 1418, 1436, 1447, 1469, 1474, 1496, 1497, 1498, 1501, 1525, 1553, 1624, 1665, 3034, 3038, 3054, 3069, 3105, 3108, 3128, 3132, 3142, 3145, 3169, 3173, 3174, 3189, 3217, 3685
Zero-point energy: 6.827 eV
Entropy at 298.15 K (vibrations below 60 cm^-1 counted as 60): 525.3 J/(mol K)
Rotational constants (GHz): 1.361, 0.311, 0.302

**CC(=O)O/C=C/C(=O)OCC(F)(F)F, C7H7F3O4**

Frequencies (harmonic, cm-1): 18, 37, 46, 54, 76, 93, 122, 129, 204, 219, 242, 284, 289, 363, 395, 450, 506, 541, 581, 590, 646, 662, 746, 758, 865, 872, 918, 982, 997, 1010, 1023, 1072, 1081, 1157, 1205, 1209, 1216, 1238, 1308, 1314, 1320, 1366, 1411, 1459, 1479, 1486, 1500, 1711, 1787, 1842, 3068, 3089, 3144, 3149, 3189, 3228, 3230
Zero-point energy: 3.904 eV
Entropy at 298.15 K (vibrations below 60 cm^-1 counted as 60): 512.3 J/(mol K)
Rotational constants (GHz): 2.415, 0.194, 0.186

**CC(=O)O/C=C\C(=O)OCC(F)(F)F, C7H7F3O4**

Frequencies (harmonic, cm-1): 16, 30, 49, 60, 60, 84, 114, 135, 188, 210, 258, 280, 362, 394, 407, 442, 540, 541, 590, 599, 645, 669, 751, 773, 828, 861, 936, 982, 992, 993, 1018, 1073, 1089, 1120, 1193, 1205, 1211, 1246, 1284, 1317, 1320, 1411, 1437, 1462, 1478, 1484, 1501, 1712, 1792, 1836, 3069, 3088, 3145, 3147, 3189, 3215, 3237
Zero-point energy: 3.909 eV
Entropy at 298.15 K (vibrations below 60 cm^-1 counted as 60): 512.7 J/(mol K)
Rotational constants (GHz): 2.440, 0.211, 0.201